Conformers of CC(=O)[C@@H]1SCCSC[C@@H]1[C@H](B(O)O)C1CCOCC1, calculated (isolated molecules, atoms numbered as in the SMILES, hydrogens last, ±0.4 kJ/mol):

conformer: shape | relative energy (kJ/mol)
1: C1-C2-C4-S5 -32°; C9-C10-C11-B12 99°; C10-C11-B12-O13 -99°; C11-B12-O13-H33 175°; C11-B12-O14-H34 -3°; C11 on C15 axial; hydrogen bond O14-H···O3 1.96 Å | 0.00
2: C1-C2-C4-S5 -143°; C9-C10-C11-B12 166°; C10-C11-B12-O13 147°; C11-B12-O13-H33 -11°; C11-B12-O14-H34 -179°; C11 on C15 equatorial | 3.31
3: C1-C2-C4-S5 -144°; C9-C10-C11-B12 -76°; C10-C11-B12-O13 95°; C11-B12-O13-H33 179°; C11-B12-O14-H34 22°; C11 on C15 axial; hydrogen bond O14-H···O3 1.93 Å | 5.46
4: C1-C2-C4-S5 10°; C9-C10-C11-B12 -73°; C10-C11-B12-O13 88°; C11-B12-O13-H33 -178°; C11-B12-O14-H34 178°; C11 on C15 axial | 7.50
5: C1-C2-C4-S5 -148°; C9-C10-C11-B12 171°; C10-C11-B12-O13 141°; C11-B12-O13-H33 -13°; C11-B12-O14-H34 180° | 32.10